Proton affinities (calculated, isolated molecules, 298.15 K, from a machine-learned potential, ±0.5 kcal/mol):

O=[N+]([O-])c1cc([N+](=O)[O-])on1:

ion formed: atom, proton affinity (kcal/mol)
O=[N+]([O-])c1cc([N+](=O)[O-])o[nH+]1: N, 172.8

OCc1cc(Br)on1:

OCc1cc(Br)o[nH+]1: N, 208.0
[OH2+]Cc1cc(Br)on1: O, 186.8

OCc1cc(C(F)(F)F)on1:

OCc1cc(C(F)(F)F)o[nH+]1: N, 201.2
[OH2+]Cc1cc(C(F)(F)F)on1: O, 181.7

OCc1cc(Cl)no1:

OCc1cc(Cl)[nH+]o1: N, 203.7
[OH2+]Cc1cc(Cl)no1: O, 176.7

OCc1cc(F)on1:

OCc1cc(F)o[nH+]1: N, 204.9
[OH2+]Cc1cc(F)on1: O, 184.7

OCc1cc(S)no1:

OCc1cc(S)[nH+]o1: N, 208.6
[OH2+]Cc1cc(S)no1: O, 180.1
OCc1cc([SH2+])no1: S, 179.0

OCc1cc(S)on1:

OCc1cc(S)o[nH+]1: N, 212.3
[OH2+]Cc1cc(S)on1: O, 190.0
OCc1cc([SH2+])on1: S, 174.9

Oc1cc(-c2ccccc2)on1:

Oc1cc(-c2ccccc2)o[nH+]1: N, 211.8
[OH2+]c1cc(-c2ccccc2)on1: O, 166.3